Calculated geometry and vibrations (isolated molecules, Å, at the energy minimum):

N#CCc1cc(C(=O)O)[nH]n1, C6H5N3O2

16
N#CCc1cc(C(=O)O)[nH]n1
N -1.970 1.031 -3.167
C -0.929 0.618 -2.881
C 0.380 0.101 -2.486
C 0.466 -0.110 -1.003
C -0.452 0.245 -0.003
C 0.147 -0.177 1.168
C -0.238 -0.134 2.579
O 0.450 -0.572 3.468
O -1.431 0.444 2.766
N 1.328 -0.732 0.819
N 1.547 -0.706 -0.494
H 1.144 0.807 -2.813
H 0.561 -0.837 -3.008
H -1.406 0.730 -0.112
H -1.597 0.429 3.718
H 2.000 -1.137 1.448

Frequencies (harmonic, cm-1): 6, 83, 89, 137, 166, 286, 326, 348, 386, 502, 523, 564, 605, 656, 690, 694, 763, 788, 852, 957, 957, 1003, 1032, 1135, 1181, 1207, 1234, 1295, 1316, 1383, 1449, 1471, 1491, 1512, 1605, 1798, 2306, 3069, 3113, 3279, 3655, 3774
Zero-point energy: 297 kJ/mol
Entropy at 298.15 K (vibrations below 60 cm^-1 counted as 60): 410.7 J/(mol K)
Rotational constants (GHz): 2.465, 0.633, 0.506

N#Cc1ccc(-c2ccc(C3CC3)o2)cc1, C14H11NO

27
N#Cc1ccc(-c2ccc(C3CC3)o2)cc1
N 4.271 4.858 0.699
C 3.400 4.104 0.570
C 2.325 3.171 0.409
C 1.018 3.632 0.229
C -0.016 2.728 0.069
C 0.231 1.349 0.087
C -0.860 0.409 -0.088
C -2.204 0.552 -0.262
C -2.740 -0.765 -0.384
C -1.689 -1.621 -0.277
C -1.581 -3.078 -0.319
C -0.361 -3.722 -0.932
C -0.566 -3.780 0.550
O -0.537 -0.920 -0.095
C 1.542 0.898 0.270
C 2.582 1.800 0.430
H 0.824 4.695 0.214
H -1.023 3.092 -0.074
H -2.746 1.480 -0.297
H -3.769 -1.042 -0.533
H -2.527 -3.576 -0.470
H -0.513 -4.623 -1.506
H 0.400 -3.055 -1.305
H -0.858 -4.720 0.991
H 0.060 -3.151 1.165
H 1.741 -0.163 0.287
H 3.593 1.448 0.571

Frequencies (harmonic, cm-1): 28, 51, 68, 70, 124, 136, 180, 202, 280, 290, 393, 398, 405, 463, 465, 550, 551, 558, 647, 653, 662, 694, 737, 786, 794, 795, 829, 846, 849, 862, 902, 919, 939, 976, 986, 990, 1034, 1037, 1058, 1064, 1085, 1096, 1126, 1132, 1198, 1209, 1211, 1225, 1230, 1280, 1308, 1324, 1339, 1374, 1404, 1446, 1470, 1509, 1536, 1594, 1614, 1649, 1664, 2277, 3152, 3155, 3195, 3195, 3203, 3212, 3218, 3241, 3254, 3256, 3269
Zero-point energy: 556 kJ/mol
Entropy at 298.15 K (vibrations below 60 cm^-1 counted as 60): 485.3 J/(mol K)
Rotational constants (GHz): 1.496, 0.240, 0.211